# Bond dissociation enthalpy by substituent (calculated, gas phase, 298.15 K, machine-learned potential, ±0.6 kcal/mol)

| substituent | molecule | product | bond dissociation enthalpy (kcal/mol) |
| --- | --- | --- | --- |
| cyano | N#Cc1ccc(C=O)[nH]1 | N#CC1=CC=C(C=O)[N]1 + [H] | 99.3 |
| ethyl | CCc1ccc(C=O)[nH]1 | CCC1=CC=C(C=O)[N]1 + [H] | 96.1 |
| nitro | O=Cc1ccc([N+](=O)[O-])[nH]1 | O=CC1=CC=C([N+](=O)[O-])[N]1 + [H] | 101.9 |
| hydroxymethyl | O=Cc1ccc(CO)[nH]1 | O=CC1=CC=C(CO)[N]1 + [H] | 95.2 |
| H | O=Cc1ccc[nH]1 | O=CC1=CC=C[N]1 + [H] | 99.1 |
| acetoxy | CC(=O)Oc1ccc(C=O)[nH]1 | CC(=O)OC1=CC=C(C=O)[N]1 + [H] | 92.3 |
| trifluoromethyl | O=Cc1ccc(C(F)(F)F)[nH]1 | O=CC1=CC=C(C(F)(F)F)[N]1 + [H] | 100.1 |
| methylsulfonyl | CS(=O)(=O)c1ccc(C=O)[nH]1 | CS(=O)(=O)C1=CC=C(C=O)[N]1 + [H] | 100.2 |

| substituent | molecule | product | bond dissociation enthalpy (kcal/mol) |
| --- | --- | --- | --- |
| methoxy | COc1cccc(NC(=O)CC(C)(C)C)c1 | COc1cc[c]c(NC(=O)CC(C)(C)C)c1 + [H] | 114.1 |
| bromo | CC(C)(C)CC(=O)Nc1cccc(Br)c1 | CC(C)(C)CC(=O)Nc1[c]ccc(Br)c1 + [H] | 113.7 |
| ethynyl | C#Cc1cccc(NC(=O)CC(C)(C)C)c1 | C#Cc1cc[c]c(NC(=O)CC(C)(C)C)c1 + [H] | 113.5 |
| carboxy | CC(C)(C)CC(=O)Nc1cccc(C(=O)O)c1 | CC(C)(C)CC(=O)Nc1[c]ccc(C(=O)O)c1 + [H] | 113.3 |
| tert-butyl | CC(C)(C)CC(=O)Nc1cccc(C(C)(C)C)c1 | CC(C)(C)CC(=O)Nc1[c]ccc(C(C)(C)C)c1 + [H] | 113.1 |
| methyl | Cc1cccc(NC(=O)CC(C)(C)C)c1 | Cc1cc[c]c(NC(=O)CC(C)(C)C)c1 + [H] | 113.2 |
| aminomethyl | CC(C)(C)CC(=O)Nc1cccc(CN)c1 | CC(C)(C)CC(=O)Nc1[c]ccc(CN)c1 + [H] | 113.4 |
| acetyl | CC(=O)c1cccc(NC(=O)CC(C)(C)C)c1 | CC(=O)c1cc[c]c(NC(=O)CC(C)(C)C)c1 + [H] | 113.3 |

| substituent | molecule | product | bond dissociation enthalpy (kcal/mol) |
| --- | --- | --- | --- |
| 4-aminophenyl | Nc1ccc(CSCC(=O)O)cc1 | [CH2]c1ccc(N)cc1 + O=C(O)C[S] | 64.6 |
| cyano | N#CCSCC(=O)O | [CH2]C#N + O=C(O)C[S] | 66.6 |
| hydroxymethyl | O=C(O)CSCCO | O=C(O)C[S] + [CH2]CO | 77.6 |
| methoxycarbonyl | COC(=O)CSCC(=O)O | [CH2]C(=O)OC + O=C(O)C[S] | 70.7 |
| ethyl | CCCSCC(=O)O | [CH2]CC + O=C(O)C[S] | 75.6 |
| acetamido | CC(=O)NCSCC(=O)O | [CH2]NC(C)=O + O=C(O)C[S] | 70.2 |
| bromo | O=C(O)CSCBr | O=C(O)C[S] + [CH2]Br | 74.4 |
| acetoxy | CC(=O)OCSCC(=O)O | [CH2]OC(C)=O + O=C(O)C[S] | 75.1 |